Distorted molecules, calculated positions (Å) and forces (eV/Å, ±0.009). Atoms in the order of the SMILES, hydrogens last

# COC[C@H]1O[C@H]1NC(C)=O

Energy above the relaxed shape: 0.729 eV

atom  x (Å)   y (Å)   z (Å)   Fx (eV/Å)  Fy (eV/Å)  Fz (eV/Å)
C1    -0.672  2.306   0.986   -0.564     2.107      -0.626
O2    0.146   1.252   1.296   -0.162     -2.375     0.851
C3    -0.584  0.230   2.018   1.892      0.932      2.116
C4    -1.272  -0.794  1.216   -1.117     0.667      2.985
O5    -1.917  -0.328  0.027   -0.921     0.392      0.054
C6    -0.829  -1.194  -0.012  2.669      -3.047     -6.089
N7    0.395   -0.698  -0.681  -3.171     -2.808     0.947
C8    0.853   -1.259  -1.824  1.476      1.713      0.134
C9    2.103   -0.591  -2.337  0.333      1.881      -0.636
O10   0.357   -2.167  -2.412  -1.129     -1.711     -0.594
H11   -1.043  2.822   1.900   0.215      -0.225     -0.471
H12   -0.034  2.995   0.405   -0.447     -0.034     0.329
H13   -1.525  2.031   0.359   0.084      -0.083     0.141
H14   -1.266  0.711   2.746   0.007      -0.046     -0.562
H15   0.184   -0.254  2.695   -0.713     0.212      -0.898
H16   -1.835  -1.505  1.830   0.029      0.220      -0.173
H17   -1.050  -2.222  -0.478  0.282      1.555      1.030
H18   0.751   0.091   -0.280  1.418      2.358      0.855
H19   2.986   -1.194  -2.185  0.078      -0.287     0.164
H20   2.284   0.421   -1.864  -0.184     -1.146     -0.403
H21   2.017   -0.414  -3.435  -0.076     -0.273     0.847

# Cc1ccc([C@H](Br)CCS)cc1

Energy above the relaxed shape: 9.510 eV

atom  x (Å)   y (Å)   z (Å)   Fx (eV/Å)  Fy (eV/Å)  Fz (eV/Å)
C1    -0.871  3.632   2.003   -0.346     4.688      0.142
C2    -0.693  2.420   1.224   -0.833     0.402      3.776
C3    -0.484  2.511   -0.083  1.451      -3.497     -2.787
C4    -0.212  1.020   -0.703  1.690      25.869     -13.041
C5    -0.310  0.012   -0.195  0.789      -17.883    8.661
C6    0.114   -1.204  -1.121  -4.101     -2.134     9.509
Br7   -1.622  -2.106  -1.317  -1.546     -0.510     -0.451
C8    0.958   -2.277  -0.528  3.780      8.692      3.031
C9    1.211   -3.357  -1.281  0.956      -8.396     -2.630
S10   1.654   -3.098  -3.019  6.630      -1.614     1.793
C11   -0.501  -0.005  1.263   -1.239     0.385      3.059
C12   -0.736  1.237   2.137   2.609      -3.797     -11.427
H13   -1.542  3.561   2.841   -0.374     -0.383     0.304
H14   0.065   4.020   2.434   -0.001     -0.442     -0.066
H15   -1.248  4.592   1.435   0.546      -1.986     0.564
H16   -0.332  3.512   -0.723  -0.549     -2.659     1.686
H17   0.106   1.463   -1.952  -0.866     -2.577     3.397
H18   0.258   -0.984  -2.027  1.907      2.272      -6.643
H19   2.070   -1.435  -0.474  -2.425     -2.577     0.144
H20   0.810   -2.605  0.484   -0.628     0.646      0.604
H21   0.168   -4.004  -1.246  2.737      1.028      -0.291
H22   2.095   -4.005  -0.811  -2.069     1.132      -1.022
H23   0.546   -2.848  -3.273  -6.892     1.621      -2.123
H24   -0.566  -1.055  1.711   0.060      1.653      -0.337
H25   -1.101  1.072   3.037   -1.283     0.067      4.147

# CC(=O)C[C@H](Br)CCS(C)(=O)=O

Energy above the relaxed shape: 3.024 eV

atom  x (Å)   y (Å)   z (Å)   Fx (eV/Å)  Fy (eV/Å)  Fz (eV/Å)
C1    -2.095  2.195   0.969   -0.211     -5.400     -0.831
C2    -0.659  1.863   0.571   -0.584     2.890      6.949
O3    0.177   2.034   1.482   -0.286     -0.894     -1.674
C4    -0.378  1.610   -0.745  2.045      0.680      -7.890
C5    1.123   1.279   -1.153  -0.172     -0.364     4.822
Br6   1.520   1.204   -2.995  -0.179     -0.088     -0.373
C7    1.569   -0.068  -0.330  1.596      -0.680     -8.967
C8    0.804   -1.291  -1.015  0.290      -0.045     3.235
S9    -0.468  -2.102  0.062   -1.718     2.309      -2.762
C10   0.452   -2.562  1.490   3.237      -1.898     -1.418
O11   -1.329  -0.947  0.413   0.823      -1.944     0.239
O12   -1.102  -3.227  -0.674  1.714      1.727      1.992
H13   -2.189  2.389   1.997   0.210      1.221      0.993
H14   -2.627  1.090   0.972   0.932      2.528      -0.589
H15   -2.551  2.800   0.241   -0.894     0.903      -0.491
H16   -1.021  0.844   -1.170  -0.256     -0.025     0.078
H17   -0.599  2.581   -1.431  0.049      -1.875     1.755
H18   1.741   2.088   -0.690  -0.410     -0.576     -0.700
H19   2.680   -0.232  -0.655  -1.848     0.333      1.416
H20   1.311   -0.090  0.610   -0.658     0.800      5.103
H21   0.339   -1.021  -1.892  -1.501     0.625      -1.823
H22   1.437   -2.079  -1.259  1.418      -1.336     -0.413
H23   1.277   -3.391  1.105   -1.672     2.420      0.754
H24   -0.166  -3.220  2.030   -1.063     -0.204     1.254
H25   0.936   -1.696  2.030   -0.861     -1.105     -0.660

# CC#C[C@H]1COC(=O)[C@H]1[S@@](C)=O

Energy above the relaxed shape: 3.335 eV

atom  x (Å)   y (Å)   z (Å)   Fx (eV/Å)  Fy (eV/Å)  Fz (eV/Å)
C1    2.950   -1.099  2.334   -4.113     5.473      4.419
C2    1.655   -1.127  1.645   0.876      0.200      -0.144
C3    0.625   -1.049  1.023   0.746      -0.372     1.386
C4    -0.619  -0.992  0.337   -0.610     -2.408     0.856
C5    -1.833  -0.290  0.996   2.906      -1.937     5.136
O6    -2.651  -0.035  0.011   -2.959     1.458      -2.468
C7    -2.040  0.097   -1.191  2.720      -0.817     4.127
O8    -2.626  0.430   -2.117  -1.569     0.989      -3.912
C9    -0.486  -0.298  -0.910  -2.999     0.455      -6.212
S10   0.502   1.179   -0.878  1.865      -0.175     3.862
C11   0.178   1.814   -2.340  -4.644     4.494      -6.368
O12   -0.088  2.145   0.098   -0.032     -0.619     -0.115
H13   3.553   -0.172  2.178   -0.550     -0.989     -0.163
H14   2.630   -1.043  3.622   0.883      0.115      -3.557
H15   3.445   -1.931  2.359   3.011      -4.685     -0.618
H16   -0.992  -2.050  0.117   0.570      1.194      0.226
H17   -2.287  -1.047  1.661   0.020      0.320      -0.206
H18   -1.518  0.528   1.708   -0.379     -0.180     -1.365
H19   -0.333  -0.874  -1.941  0.592      0.871      2.390
H20   -1.008  2.069   -2.615  2.469      -0.821     1.533
H21   0.550   2.865   -2.579  0.295      -1.414     1.250
H22   0.351   1.310   -3.270  0.903      -1.152     -0.055

# CC(=O)OCC(=O)C[C@H](O)c1ccc(C#N)cc1

Energy above the relaxed shape: 3.058 eV

atom  x (Å)   y (Å)   z (Å)   Fx (eV/Å)  Fy (eV/Å)  Fz (eV/Å)
C1    5.778   0.270   -0.056  -1.946     1.119      -3.403
C2    4.325   -0.242  -0.120  1.474      -0.421     0.176
O3    3.610   -0.452  -1.066  0.250      0.459      0.125
O4    4.006   -0.526  1.136   -2.472     -0.424     1.522
C5    2.597   -0.904  1.281   0.431      -1.272     -0.497
C6    1.646   0.222   0.858   -1.553     -4.696     0.032
O7    1.919   1.348   0.853   1.675      4.255      0.047
C8    0.246   -0.249  0.505   -0.944     0.504      0.179
C9    -0.673  0.963   0.113   0.259      -0.419     2.598
O10   -0.813  1.784   1.322   0.450      -0.167     -1.124
C11   -2.051  0.409   -0.274  5.533      5.192      7.091
C12   -3.081  0.543   0.543   -4.223     1.214      5.125
C13   -4.353  0.114   0.275   -0.315     -0.888     -2.705
C14   -4.619  -0.449  -1.028  4.758      1.243      2.252
C15   -5.821  -0.960  -1.367  -7.694     -2.859     -2.533
N16   -6.914  -1.384  -1.697  4.785      1.805      1.506
C17   -3.469  -0.576  -1.801  -0.385     -1.191     -3.600
C18   -2.168  -0.084  -1.385  -1.727     -5.808     -13.174
H19   5.649   1.349   0.259   0.753      -1.340     0.031
H20   6.385   -0.398  0.538   0.156      0.365      0.152
H21   6.016   0.267   -1.184  0.454      0.100      1.890
H22   2.420   -1.856  0.691   0.078      1.297      0.350
H23   2.350   -1.204  2.323   0.678      0.599      -0.415
H24   0.271   -0.889  -0.357  0.363      -0.589     -0.400
H25   -0.201  -0.859  1.345   0.345      0.784      -0.758
H26   -0.205  1.562   -0.680  -0.265     -0.318     0.069
H27   0.068   2.181   1.463   -0.623     -0.300     -0.183
H28   -3.054  1.050   1.532   0.829      -0.418     -0.875
H29   -5.209  0.154   0.883   -0.448     0.491      1.247
H30   -3.680  -1.082  -2.895  1.055      1.390      2.820
H31   -1.340  -0.178  -2.254  -1.731     0.295      2.456

# CC(=O)/C=C/C=C\C(=O)O

Energy above the relaxed shape: 0.226 eV

atom  x (Å)   y (Å)   z (Å)   Fx (eV/Å)  Fy (eV/Å)  Fz (eV/Å)
C1    1.027   -2.636  0.615   0.422      0.395      0.763
C2    -0.089  -2.196  1.551   0.700      -2.089     -0.543
O3    -0.487  -2.964  2.416   -0.069     0.528      0.082
C4    -0.714  -0.929  1.312   -1.001     2.106      0.412
C5    -0.340  -0.002  0.398   -0.468     -0.603     -0.463
C6    -1.063  1.247   0.232   0.879      0.643      -0.034
C7    -0.740  2.252   -0.636  -0.975     -1.684     0.724
C8    0.256   2.131   -1.675  1.673      0.767      -0.700
O9    1.060   1.253   -1.863  -0.130     -0.736     0.114
O10   0.320   3.258   -2.420  -0.131     0.419      -0.442
H11   0.695   -2.595  -0.416  -0.039     -0.267     -0.126
H12   1.840   -1.906  0.704   0.001      -0.154     -0.092
H13   1.406   -3.620  0.929   -0.350     0.400      -0.328
H14   -1.539  -0.661  1.982   0.268      -0.291     -0.123
H15   0.415   -0.222  -0.338  0.301      0.071      0.101
H16   -1.842  1.438   0.954   -0.219     0.034      0.002
H17   -1.345  3.121   -0.662  -0.325     0.707      0.049
H18   1.051   3.176   -3.067  -0.537     -0.245     0.605